## Electron affinities of radicals, computed (isolated molecules, 298.15 K, ±0.5 kcal/mol)

radical: anion | electron affinity (kcal/mol)
[CH2]C(=O)NC=CS: [CH2-]C(=O)NC=CS | 48.5
CC(=O)[N]C=CS: CC(=O)[N-]C=CS | 56.1
[CH2]C(=O)NC=Cc1cccs1: [CH2-]C(=O)NC=Cc1cccs1 | 49.8
CC(=O)[N]C=Cc1cccs1: CC(=O)[N-]C=Cc1cccs1 | 57.5
[CH2]C(=O)OC=CC1CC1: [CH2-]C(=O)OC=CC1CC1 | 49.3
[CH2]C(=O)OC=CN(C)C: [CH2-]C(=O)OC=CN(C)C | 46.1